Computed positions (Å) and forces (eV/Å, ±0.009), distorted molecules. Atoms in the order of the SMILES, hydrogens last

**CO/C(CCO)=N/C[C@@H]1CO1**

Energy above the relaxed shape: 2.134 eV

atom x y z Fx Fy Fz
C1 1.443 1.270 1.844 7.017 0.441 0.321
O2 0.317 0.657 1.689 -5.861 -2.165 -0.558
C3 0.072 -0.086 0.574 1.668 -1.049 -0.009
C4 -1.254 -0.805 0.484 -1.348 3.497 1.895
C5 -2.243 -0.382 1.599 4.858 0.958 2.575
O6 -1.702 -0.905 2.935 -6.212 -2.085 -2.698
N7 1.062 -0.303 -0.206 -0.585 1.199 1.566
C8 0.846 -1.114 -1.302 4.914 0.579 -4.739
C9 0.484 -0.273 -2.608 1.260 -1.447 2.888
C10 0.828 1.142 -2.622 -2.264 -0.595 -2.079
O11 -0.574 0.561 -2.384 -0.003 1.554 -0.365
H12 2.350 0.502 1.908 -1.599 1.365 -0.151
H13 1.486 1.825 2.773 -0.455 0.093 0.125
H14 1.731 1.926 1.021 -0.194 0.101 -0.087
H15 -1.138 -1.827 0.480 0.401 -2.267 0.036
H16 -1.740 -0.481 -0.396 -0.204 0.123 -1.376
H17 -3.171 -0.764 1.531 -2.940 -1.618 -0.468
H18 -2.337 0.721 1.689 0.232 -0.655 -0.221
H19 -0.941 -0.488 3.050 5.072 2.880 0.747
H20 0.206 -1.909 -1.239 -1.875 -1.962 0.452
H21 1.939 -1.597 -1.671 -2.614 0.976 1.175
H22 0.517 -0.861 -3.498 -0.136 -0.240 -0.649
H23 1.207 1.669 -1.792 0.426 0.246 0.646
H24 0.801 1.576 -3.640 0.440 0.070 0.973

Bond to hydrogen, length, relaxed length, force on H away from its neighbour:
C1–H12 1.190 1.088 -2.107
C1–H13 1.083 1.084 0.137
C1–H14 1.091 1.086 0.075
C4–H15 1.029 1.091 2.298
C4–H16 1.056 1.092 1.278
C5–H17 1.006 1.088 3.359
C5–H18 1.111 1.092 -0.688
O6–H19 0.875 0.960 5.880
C8–H20 1.023 1.093 2.727
C8–H21 1.251 1.092 -3.008
C9–H22 1.067 1.085 0.669
C10–H23 1.054 1.081 0.785
C10–H24 1.107 1.083 -0.878

**O=C(O)C[C@@H]1O[C@@H]1B(O)O**

Energy above the relaxed shape: 8.014 eV

atom x y z Fx Fy Fz
O1 2.318 -1.130 -1.623 -0.463 1.631 1.631
C2 1.598 -0.980 -0.551 8.904 4.323 -10.246
O3 1.072 -2.026 -0.286 -6.091 -5.172 6.388
C4 1.631 0.444 -0.042 -8.632 -5.142 4.064
C5 0.245 1.032 -0.702 3.558 1.106 2.523
O6 -0.501 2.067 0.159 2.475 1.678 -0.401
C7 -1.118 0.965 -0.295 -3.545 -2.157 -3.536
B8 -1.720 0.089 0.794 -4.520 -7.702 -14.343
O9 -2.360 -1.321 0.396 2.014 5.512 -1.105
O10 -1.284 0.408 1.796 -7.894 -9.855 9.313
H11 1.318 -2.788 -0.814 0.468 0.612 -0.679
H12 2.453 1.060 -0.066 1.872 0.676 -0.331
H13 1.265 -0.073 1.054 1.149 2.964 -1.443
H14 0.523 1.414 -1.645 -0.252 0.411 -1.062
H15 -1.784 1.101 -1.151 0.016 0.365 -0.195
H16 -2.562 -1.606 1.235 -0.961 -1.754 2.902
H17 -0.776 0.913 2.092 11.902 12.502 6.521

Bond to hydrogen, length, relaxed length, force on H away from its neighbour:
O3–H11 0.959 0.966 0.008
C4–H12 1.027 1.088 1.911
C4–H13 1.266 1.088 -2.792
C5–H14 1.055 1.084 1.032
C7–H15 1.093 1.084 0.188
O9–H16 0.909 0.960 3.443
O10–H17 0.775 0.962 18.437